Conformers of C[C@H](c1cccc(CCO)c1Cl)[C@@H](F)CSC1CCSCC1, computed (gas phase, atoms numbered as in the SMILES, hydrogens last, from a machine-learned potential, ±0.1 kcal/mol)

| conformer | shape | relative energy (kcal/mol) |
| --- | --- | --- |
| 1 | C1-C2-C3-C4 -22°; C6-C7-C8-C9 -77°; C7-C8-C9-O10 -59°; C8-C9-O10-H34 63°; C1-C2-C13-F14 -51°; S16 on C17 equatorial | 0.00 |
| 2 | C1-C2-C3-C4 -22°; C6-C7-C8-C9 -77°; C7-C8-C9-O10 -53°; C8-C9-O10-H34 -61°; C1-C2-C13-F14 -60°; S16 on C17 equatorial | 0.23 |
| 3 | C1-C2-C3-C4 -24°; C6-C7-C8-C9 -86°; C7-C8-C9-O10 -62°; C8-C9-O10-H34 -46°; C1-C2-C13-F14 -83°; S16 on C17 axial | 0.82 |
| 4 | C1-C2-C3-C4 -25°; C6-C7-C8-C9 5°; C7-C8-C9-O10 -69°; C8-C9-O10-H34 -173°; C1-C2-C13-F14 -62°; S16 on C17 equatorial | 2.57 |
| 5 | C1-C2-C3-C4 -50°; C6-C7-C8-C9 -96°; C7-C8-C9-O10 67°; C8-C9-O10-H34 -168°; C1-C2-C13-F14 -178°; S16 on C17 axial | 2.60 |